Geometry and vibrations, calculated (isolated molecules, Å, at the energy minimum):

**OB(O)c1cccc(C2CC2)c1, C9H11BO2**

Frequencies (harmonic, cm-1): 24, 60, 110, 119, 169, 212, 327, 339, 382, 415, 423, 497, 528, 532, 554, 595, 689, 692, 716, 787, 800, 833, 841, 904, 932, 937, 946, 991, 1000, 1014, 1031, 1052, 1077, 1083, 1110, 1133, 1134, 1195, 1207, 1211, 1250, 1302, 1352, 1374, 1414, 1425, 1464, 1476, 1510, 1535, 1631, 1652, 3144, 3148, 3149, 3167, 3173, 3177, 3197, 3231, 3244, 3860, 3897
Zero-point energy: 493 kJ/mol
Entropy at 298.15 K (vibrations below 60 cm^-1 counted as 60): 432.6 J/(mol K)
Rotational constants (GHz): 1.515, 0.616, 0.453

23
OB(O)c1cccc(C2CC2)c1
H -1.277 0.421 -0.276
C 1.679 -0.731 0.897
H 2.529 0.228 -2.228
C -0.487 -0.662 2.119
C -0.227 0.157 -0.250
H -1.780 1.734 -3.401
H 0.077 -1.065 2.949
H 1.446 1.095 -3.796
H -1.787 0.457 3.532
O -1.466 1.343 -2.583
C 2.463 -0.503 -0.229
C -1.912 -1.144 2.000
H 3.512 -0.763 -0.216
C 0.539 0.400 -1.394
H 2.124 -1.166 1.783
H -1.842 1.065 1.815
C 1.896 0.059 -1.365
H -2.253 -1.878 2.714
C -1.636 0.244 2.486
B -0.138 1.044 -2.647
C 0.323 -0.405 0.903
O 0.519 1.331 -3.811
H -2.302 -1.261 0.999

**OCCCc1cccc(Cl)c1, C9H11ClO**

Frequencies (harmonic, cm-1): 29, 48, 107, 157, 192, 239, 254, 273, 357, 391, 422, 448, 484, 525, 616, 694, 709, 781, 801, 854, 900, 910, 917, 959, 992, 1016, 1059, 1075, 1100, 1107, 1123, 1169, 1183, 1235, 1240, 1265, 1313, 1323, 1335, 1368, 1390, 1459, 1462, 1479, 1499, 1514, 1529, 1622, 1646, 3014, 3038, 3054, 3055, 3090, 3112, 3174, 3196, 3198, 3215, 3858
Zero-point energy: 476 kJ/mol
Entropy at 298.15 K (vibrations below 60 cm^-1 counted as 60): 429.6 J/(mol K)
Rotational constants (GHz): 1.392, 0.611, 0.464

22
OCCCc1cccc(Cl)c1
H 2.980 0.676 -0.832
H 1.477 -1.267 -1.046
H -3.187 1.626 -1.017
C 2.014 0.484 1.060
H 1.109 -0.034 -2.245
Cl -2.683 -2.253 1.830
C 1.967 0.733 -0.432
C 1.075 -0.263 -1.179
C -1.218 0.782 -1.139
H -0.162 -1.944 0.569
C -2.524 0.846 -0.669
C -0.352 -0.222 -0.706
C -2.991 -0.090 0.247
H 1.603 1.750 -0.597
O 2.501 -0.837 1.266
H 2.672 1.216 1.535
H -4.003 -0.055 0.621
H -0.867 1.515 -1.854
H 2.517 -1.011 2.208
H 1.013 0.592 1.489
C -2.124 -1.084 0.678
C -0.818 -1.162 0.213

**CS(=O)(=O)c1c(F)cnc(C(=O)Nc2ccccn2)c1C(N)=O, C13H11FN4O4S**

Frequencies (harmonic, cm-1): 20, 35, 51, 64, 68, 75, 103, 121, 147, 165, 170, 197, 219, 225, 242, 248, 252, 305, 308, 331, 344, 362, 368, 392, 416, 456, 472, 496, 529, 539, 562, 581, 610, 621, 629, 656, 671, 714, 739, 748, 759, 774, 794, 799, 832, 874, 909, 918, 936, 980, 984, 995, 997, 1009, 1016, 1069, 1117, 1118, 1135, 1167, 1186, 1198, 1227, 1263, 1288, 1305, 1327, 1338, 1356, 1364, 1401, 1438, 1455, 1464, 1471, 1476, 1498, 1570, 1604, 1609, 1628, 1634, 1644, 1756, 1761, 3050, 3160, 3171, 3180, 3196, 3196, 3217, 3255, 3571, 3602, 3737
Zero-point energy: 634 kJ/mol
Entropy at 298.15 K (vibrations below 60 cm^-1 counted as 60): 623.6 J/(mol K)
Rotational constants (GHz): 0.616, 0.120, 0.105

34
CS(=O)(=O)c1c(F)cnc(C(=O)Nc2ccccn2)c1C(N)=O
S -4.207 0.195 1.342
H -2.671 0.720 -2.658
O -4.546 0.103 -0.044
H -5.247 2.208 1.745
O -4.927 -0.575 2.304
C -4.211 1.885 1.828
N 4.182 -1.243 -0.404
F -2.720 -1.136 3.653
H 2.051 -1.226 0.605
N 0.198 -1.043 1.651
C 5.370 -1.196 -1.007
C -0.237 -0.370 0.579
C -1.567 0.037 0.422
H -3.875 1.946 2.860
N 1.998 -0.649 -0.223
O 0.582 0.753 -1.355
H 6.607 -0.444 -2.591
O -2.159 2.069 -0.617
C -2.019 0.871 -0.764
H 2.494 0.826 -2.457
N -2.246 0.204 -1.909
H 6.151 -1.789 -0.549
C 3.193 -0.524 -0.936
C 0.815 -0.023 -0.448
C 3.332 0.266 -2.079
H 4.729 0.896 -3.568
C 4.579 0.295 -2.683
C -1.969 -0.888 2.590
H -2.354 -0.793 -1.899
C 5.624 -0.446 -2.146
C -0.642 -1.296 2.638
H -3.567 2.438 1.149
C -2.465 -0.241 1.467
H -0.276 -1.829 3.505